# Effects of one substituent, calculated (isolated molecules)

## Length of the C-C bond

{"substituent": "H", "molecule": "O=CC(=O)c1ccncc1", "length_of_the_c_c_bond_angstrom": 1.530}
{"substituent": "aminomethyl", "molecule": "NCC(=O)C(=O)c1ccncc1", "length_of_the_c_c_bond_angstrom": 1.533}
{"substituent": "cyclopropyl", "molecule": "O=C(C(=O)C1CC1)c1ccncc1", "length_of_the_c_c_bond_angstrom": 1.535}
{"substituent": "dimethylphosphino", "molecule": "CP(C)C(=O)C(=O)c1ccncc1", "length_of_the_c_c_bond_angstrom": 1.535}
{"substituent": "propynyl", "molecule": "CC#CC(=O)C(=O)c1ccncc1", "length_of_the_c_c_bond_angstrom": 1.536}
{"substituent": "cyclobutyl", "molecule": "O=C(C(=O)C1CCC1)c1ccncc1", "length_of_the_c_c_bond_angstrom": 1.536}
{"substituent": "methylsulfonyl", "molecule": "CS(=O)(=O)C(=O)C(=O)c1ccncc1", "length_of_the_c_c_bond_angstrom": 1.540}
{"substituent": "amino", "molecule": "NC(=O)C(=O)c1ccncc1", "length_of_the_c_c_bond_angstrom": 1.542}

{"substituent": "trifluoromethyl", "molecule": "N#CCC(=O)OCC(F)(F)F", "length_of_the_c_c_bond_angstrom": 1.513}
{"substituent": "methoxycarbonyl", "molecule": "COC(=O)COC(=O)CC#N", "length_of_the_c_c_bond_angstrom": 1.514}
{"substituent": "hydroxy", "molecule": "N#CCC(=O)OCO", "length_of_the_c_c_bond_angstrom": 1.514}
{"substituent": "cyano", "molecule": "N#CCOC(=O)CC#N", "length_of_the_c_c_bond_angstrom": 1.514}
{"substituent": "vinyl", "molecule": "C=CCOC(=O)CC#N", "length_of_the_c_c_bond_angstrom": 1.517}
{"substituent": "methylthio", "molecule": "CSCOC(=O)CC#N", "length_of_the_c_c_bond_angstrom": 1.519}
{"substituent": "carbamoyl", "molecule": "N#CCC(=O)OCC(N)=O", "length_of_the_c_c_bond_angstrom": 1.519}
{"substituent": "dimethylamino", "molecule": "CN(C)COC(=O)CC#N", "length_of_the_c_c_bond_angstrom": 1.521}

## Length of the C=S bond

{"substituent": "H", "molecule": "S=CCBr", "length_of_the_c_s_bond_angstrom": 1.612}
{"substituent": "cyanomethyl", "molecule": "N#CCC(=S)CBr", "length_of_the_c_s_bond_angstrom": 1.616}
{"substituent": "carboxymethyl", "molecule": "O=C(O)CC(=S)CBr", "length_of_the_c_s_bond_angstrom": 1.619}
{"substituent": "ethyl", "molecule": "CCC(=S)CBr", "length_of_the_c_s_bond_angstrom": 1.622}
{"substituent": "methoxy", "molecule": "COC(=S)CBr", "length_of_the_c_s_bond_angstrom": 1.628}
{"substituent": "vinyl", "molecule": "C=CC(=S)CBr", "length_of_the_c_s_bond_angstrom": 1.631}
{"substituent": "4-chlorophenyl", "molecule": "S=C(CBr)c1ccc(Cl)cc1", "length_of_the_c_s_bond_angstrom": 1.632}
{"substituent": "amino", "molecule": "NC(=S)CBr", "length_of_the_c_s_bond_angstrom": 1.645}